Computed effects of one substituent (gas phase, 298.15 K, from a machine-learned potential, ±0.03 eV)

**Bond dissociation enthalpy**

{"substituent": "H", "molecule": "C=CC(CCO)OC(C)=O", "product": "C=C[CH]CCO + CC([O])=O", "bond_dissociation_enthalpy_ev": 3.403}
{"substituent": "4-methoxyphenyl", "molecule": "C=CC(CCO)OC(=O)Cc1ccc(OC)cc1", "product": "C=C[CH]CCO + COc1ccc(CC([O])=O)cc1", "bond_dissociation_enthalpy_ev": 3.417}
{"substituent": "4-cyanophenyl", "molecule": "C=CC(CCO)OC(=O)Cc1ccc(C#N)cc1", "product": "C=C[CH]CCO + N#Cc1ccc(CC([O])=O)cc1", "bond_dissociation_enthalpy_ev": 3.482}
{"substituent": "hydroxy", "molecule": "C=CC(CCO)OC(=O)CO", "product": "C=C[CH]CCO + [O]C(=O)CO", "bond_dissociation_enthalpy_ev": 3.551}
{"substituent": "methylsulfonyl", "molecule": "C=CC(CCO)OC(=O)CS(C)(=O)=O", "product": "C=C[CH]CCO + CS(=O)(=O)CC([O])=O", "bond_dissociation_enthalpy_ev": 3.614}

**Deprotonation enthalpy**

{"substituent": "bromo", "molecule": "CC(C)C(N)C(=O)OCBr", "product": "CC(C)[C-](N)C(=O)OCBr", "deprotonation_enthalpy_ev": 15.529}
{"substituent": "hydroxymethyl", "molecule": "CC(C)C(N)C(=O)OCCO", "product": "CC(C)[C-](N)C(=O)OCCO", "deprotonation_enthalpy_ev": 15.575}
{"substituent": "phenyl", "molecule": "CC(C)C(N)C(=O)OCc1ccccc1", "product": "CC(C)[C-](N)C(=O)OCc1ccccc1", "deprotonation_enthalpy_ev": 15.949}
{"substituent": "ethyl", "molecule": "CCCOC(=O)C(N)C(C)C", "product": "CCCOC(=O)[C-](N)C(C)C", "deprotonation_enthalpy_ev": 16.056}
{"substituent": "amino", "molecule": "CC(C)C(N)C(=O)OCN", "product": "CC(C)[C-](N)C(=O)OCN", "deprotonation_enthalpy_ev": 16.099}

**Esterification with methanol with CO**

{"substituent": "silyl", "molecule": "O=C(O)N([SiH3])c1ccc(Cl)cc1", "product": "COC(=O)N([SiH3])c1ccc(Cl)cc1 + O", "reaction_enthalpy_ev": -0.206}
{"substituent": "cyanomethyl", "molecule": "N#CCN(C(=O)O)c1ccc(Cl)cc1", "product": "COC(=O)N(CC#N)c1ccc(Cl)cc1 + O", "reaction_enthalpy_ev": -0.205}
{"substituent": "H", "molecule": "O=C(O)Nc1ccc(Cl)cc1", "product": "COC(=O)Nc1ccc(Cl)cc1 + O", "reaction_enthalpy_ev": -0.197}
{"substituent": "methyl", "molecule": "CN(C(=O)O)c1ccc(Cl)cc1", "product": "COC(=O)N(C)c1ccc(Cl)cc1 + O", "reaction_enthalpy_ev": -0.188}
{"substituent": "nitro", "molecule": "O=C(O)N(c1ccc(Cl)cc1)[N+](=O)[O-]", "product": "COC(=O)N(c1ccc(Cl)cc1)[N+](=O)[O-] + O", "reaction_enthalpy_ev": -0.073}